## Conformers (computed, gas phase, atoms numbered as in the SMILES, hydrogens last, from a machine-learned potential, ±0.1 kcal/mol)

### [SiH3]C#CCCCl

conformer,shape,energy above the lowest (kcal/mol)
1,C3-C4-C5-Cl6 180°,0.00
2,C3-C4-C5-Cl6 66°,0.86

### [SiH3]C#CCCc1ccccc1

conformer,shape,energy above the lowest (kcal/mol)
1,C3-C4-C5-C6 -180°; C4-C5-C6-C7 89°,0.00
2,C3-C4-C5-C6 64°; C4-C5-C6-C7 86°,0.01
3,C3-C4-C5-C6 -65°; C4-C5-C6-C7 97°,0.10

### C=CCC#[N+][O-]

conformer,shape,energy above the lowest (kcal/mol)
1,C1-C2-C3-C4 0°,0.00
2,C1-C2-C3-C4 -123°,0.75

### COCC#[N+][O-]

conformer,shape,energy above the lowest (kcal/mol)
1,C1-O2-C3-C4 67°,0.00
2,C1-O2-C3-C4 -180°,1.47